**Computed effects of one substituent (isolated molecules, 298.15 K, machine-learned potential, ±2 kJ/mol)**

Bond dissociation enthalpy:

{"substituent": "2-thienyl", "molecule": "O=C(Cc1cccs1)OP(=O)(O)O", "product": "[O]C(=O)Cc1cccs1 + O=[P](O)O", "bond_dissociation_enthalpy_kj_per_mol": 460}
{"substituent": "propynyl", "molecule": "CC#CCC(=O)OP(=O)(O)O", "product": "CC#CCC([O])=O + O=[P](O)O", "bond_dissociation_enthalpy_kj_per_mol": 461}
{"substituent": "phenyl", "molecule": "O=C(Cc1ccccc1)OP(=O)(O)O", "product": "[O]C(=O)Cc1ccccc1 + O=[P](O)O", "bond_dissociation_enthalpy_kj_per_mol": 463}
{"substituent": "cyanomethyl", "molecule": "N#CCCC(=O)OP(=O)(O)O", "product": "N#CCCC([O])=O + O=[P](O)O", "bond_dissociation_enthalpy_kj_per_mol": 466}
{"substituent": "formyl", "molecule": "O=CCC(=O)OP(=O)(O)O", "product": "[O]C(=O)CC=O + O=[P](O)O", "bond_dissociation_enthalpy_kj_per_mol": 468}

{"substituent": "chloro", "molecule": "NC(=O)C(N)C(=O)NCCl", "product": "NC(=O)C(N)[C]=O + [NH]CCl", "bond_dissociation_enthalpy_kj_per_mol": 434}
{"substituent": "methoxycarbonyl", "molecule": "COC(=O)CNC(=O)C(N)C(N)=O", "product": "COC(=O)C[NH] + NC(=O)C(N)[C]=O", "bond_dissociation_enthalpy_kj_per_mol": 436}
{"substituent": "acetyl", "molecule": "CC(=O)CNC(=O)C(N)C(N)=O", "product": "CC(=O)C[NH] + NC(=O)C(N)[C]=O", "bond_dissociation_enthalpy_kj_per_mol": 438}
{"substituent": "vinyl", "molecule": "C=CCNC(=O)C(N)C(N)=O", "product": "C=CC[NH] + NC(=O)C(N)[C]=O", "bond_dissociation_enthalpy_kj_per_mol": 441}
{"substituent": "dimethylamino", "molecule": "CN(C)CNC(=O)C(N)C(N)=O", "product": "CN(C)C[NH] + NC(=O)C(N)[C]=O", "bond_dissociation_enthalpy_kj_per_mol": 442}

Exchange of chlorine for hydroxyl with O:

{"substituent": "aminomethyl", "molecule": "NCCC(Cl)CN", "product": "NCCC(O)CN + Cl", "reaction_enthalpy_kj_per_mol": 13}
{"substituent": "fluoro", "molecule": "NCC(Cl)CF", "product": "NCC(O)CF + Cl", "reaction_enthalpy_kj_per_mol": 14}
{"substituent": "H", "molecule": "CC(Cl)CN", "product": "CC(O)CN + Cl", "reaction_enthalpy_kj_per_mol": 15}
{"substituent": "methyl", "molecule": "CCC(Cl)CN", "product": "CCC(O)CN + Cl", "reaction_enthalpy_kj_per_mol": 16}
{"substituent": "cyclobutyl", "molecule": "NCC(Cl)CC1CCC1", "product": "NCC(O)CC1CCC1 + Cl", "reaction_enthalpy_kj_per_mol": 17}